Conformers, calculated (isolated molecules, atoms numbered as in the SMILES, hydrogens last, machine-learned potential, ±0.4 kJ/mol):

C=CC[C@@H](N)C(=O)NCCN:

conformer: shape | energy above the lowest (kJ/mol)
1: C1-C2-C3-C4 -114°; C2-C3-C4-N5 66°; C3-C4-N5-H18 -40°; C3-C4-C6-O7 75°; C4-C6-N8-C9 175° | 0.00
2: C1-C2-C3-C4 108°; C2-C3-C4-N5 -63°; C3-C4-N5-H18 -82°; C3-C4-C6-O7 42°; C4-C6-N8-C9 -179°; hydrogen bond N8-H···N5 2.13 Å | 0.04
3: C1-C2-C3-C4 -114°; C2-C3-C4-N5 66°; C3-C4-N5-H18 -40°; C3-C4-C6-O7 72°; C4-C6-N8-C9 176° | 0.50
4: C1-C2-C3-C4 -114°; C2-C3-C4-N5 65°; C3-C4-N5-H18 -40°; C3-C4-C6-O7 72°; C4-C6-N8-C9 174° | 1.59
5: C1-C2-C3-C4 114°; C2-C3-C4-N5 -65°; C3-C4-N5-H18 176°; C3-C4-C6-O7 -106°; C4-C6-N8-C9 -180° | 8.55

NN/C(=N/O)c1nnon1:

1: H11-N1-N2-C3 31°; N1-N2-C3-N4 14°; C3-N4-O5-H14 179°; N2-C3-C6-N7 16° | 0.00
2: H11-N1-N2-C3 85°; N1-N2-C3-N4 -14°; C3-N4-O5-H14 180°; N2-C3-C6-N7 133° | 2.07
3: H11-N1-N2-C3 86°; N1-N2-C3-N4 127°; C3-N4-O5-H14 -177°; N2-C3-C6-N7 -16° | 11.39
4: H11-N1-N2-C3 85°; N1-N2-C3-N4 131°; C3-N4-O5-H14 178°; N2-C3-C6-N7 142° | 12.08